**Vibrations, computed (gas phase, harmonic)**

CS(=O)(=O)CNC(=O)[C@@H](N)C(F)(F)F, C5H9F3N2O3S:

Vibrational wavenumbers, cm⁻¹: 26, 36, 39, 78, 86, 146, 194, 214, 223, 248, 265, 305, 310, 332, 345, 378, 435, 458, 495, 520, 537, 596, 604, 668, 690, 709, 753, 802, 842, 874, 935, 970, 972, 1022, 1107, 1144, 1165, 1176, 1208, 1238, 1246, 1272, 1293, 1325, 1360, 1367, 1380, 1413, 1443, 1453, 1460, 1557, 1674, 1761, 3066, 3085, 3088, 3158, 3172, 3184, 3507, 3596, 3604
Zero-point energy: 434 kJ/mol
Entropy at 298.15 K (vibrations below 60 cm^-1 counted as 60): 506.5 J/(mol K)
Rotational constants (GHz): 1.331, 0.316, 0.309

CS(=O)(=O)CNC(=O)[C@@H](N)CF, C5H11FN2O3S:

Vibrational wavenumbers, cm⁻¹: 37, 46, 53, 83, 115, 185, 209, 216, 236, 264, 278, 308, 345, 354, 423, 456, 510, 531, 577, 603, 680, 704, 763, 812, 846, 875, 935, 970, 971, 1008, 1022, 1086, 1128, 1154, 1175, 1218, 1241, 1272, 1280, 1323, 1329, 1360, 1379, 1405, 1415, 1443, 1454, 1464, 1505, 1557, 1664, 1747, 3064, 3068, 3080, 3082, 3152, 3157, 3170, 3182, 3510, 3588, 3608
Zero-point energy: 477 kJ/mol
Entropy at 298.15 K (vibrations below 60 cm^-1 counted as 60): 480.0 J/(mol K)
Rotational constants (GHz): 1.502, 0.472, 0.463

CS(=O)(=O)CNC(=O)[C@@H](N)Cl, C4H9ClN2O3S:

Vibrational wavenumbers, cm⁻¹: 32, 43, 51, 79, 151, 186, 205, 227, 283, 300, 321, 344, 368, 427, 455, 461, 498, 535, 614, 690, 701, 778, 787, 808, 874, 969, 971, 1022, 1106, 1136, 1176, 1230, 1243, 1267, 1307, 1329, 1359, 1382, 1440, 1450, 1454, 1460, 1571, 1640, 1768, 3066, 3085, 3125, 3162, 3171, 3184, 3531, 3640, 3648
Zero-point energy: 395 kJ/mol
Entropy at 298.15 K (vibrations below 60 cm^-1 counted as 60): 469.5 J/(mol K)
Rotational constants (GHz): 1.941, 0.385, 0.364

CS(=O)(=O)CNC(=O)C(N)N, C4H11N3O3S:

Vibrational wavenumbers, cm⁻¹: 43, 46, 57, 94, 181, 201, 216, 262, 283, 301, 310, 344, 359, 420, 455, 484, 508, 546, 598, 682, 704, 751, 797, 852, 885, 900, 967, 970, 1014, 1049, 1114, 1157, 1175, 1196, 1241, 1256, 1277, 1328, 1359, 1372, 1381, 1440, 1445, 1452, 1460, 1560, 1639, 1668, 1747, 2997, 3066, 3082, 3156, 3172, 3185, 3502, 3506, 3585, 3598, 3600
Zero-point energy: 466 kJ/mol
Entropy at 298.15 K (vibrations below 60 cm^-1 counted as 60): 461.7 J/(mol K)
Rotational constants (GHz): 1.966, 0.535, 0.504

CS(=O)(=O)CNC(=O)[C@@H](N)S, C4H10N2O3S2:

Vibrational wavenumbers, cm⁻¹: 30, 43, 51, 83, 173, 197, 217, 246, 257, 278, 308, 320, 344, 354, 422, 457, 502, 531, 574, 664, 701, 719, 780, 800, 852, 871, 932, 969, 972, 1021, 1104, 1150, 1175, 1189, 1242, 1244, 1280, 1326, 1359, 1381, 1411, 1442, 1453, 1460, 1556, 1668, 1741, 2698, 3065, 3083, 3083, 3157, 3170, 3183, 3504, 3596, 3603
Zero-point energy: 419 kJ/mol
Entropy at 298.15 K (vibrations below 60 cm^-1 counted as 60): 472.0 J/(mol K)
Rotational constants (GHz): 1.698, 0.433, 0.418

C[S@@](=O)[C@@H](N)C(=O)NCC(N)=O, C5H11N3O3S:

Vibrational wavenumbers, cm⁻¹: 32, 53, 69, 89, 115, 178, 209, 220, 244, 251, 275, 313, 332, 348, 372, 417, 472, 526, 532, 586, 597, 635, 708, 728, 752, 797, 859, 876, 930, 955, 978, 1044, 1063, 1090, 1115, 1129, 1189, 1227, 1281, 1293, 1327, 1362, 1396, 1412, 1463, 1465, 1471, 1586, 1654, 1658, 1759, 1764, 3048, 3070, 3089, 3155, 3156, 3171, 3484, 3504, 3583, 3609, 3690
Zero-point energy: 477 kJ/mol
Entropy at 298.15 K (vibrations below 60 cm^-1 counted as 60): 484.1 J/(mol K)
Rotational constants (GHz): 1.438, 0.519, 0.415